# Geometry (calculated, gas phase, Å, at the energy minimum)

## N#Cc1cccc(C(=O)NCC(N)=O)c1, C10H9N3O2

Rotational constants (GHz): 1.021, 0.304, 0.237

24
C10H9N3O2
N -2.507 3.225 -2.937
C -1.561 2.932 -2.336
C -0.390 2.568 -1.592
C 0.754 3.365 -1.665
C 1.878 3.014 -0.930
C 1.863 1.880 -0.130
C 0.726 1.076 -0.065
C 0.789 -0.128 0.827
O 1.650 -0.238 1.686
N -0.157 -1.073 0.636
C -0.134 -2.281 1.410
C -1.181 -3.222 0.843
N -1.347 -4.371 1.534
O -1.812 -2.952 -0.162
C -0.406 1.423 -0.794
H 0.750 4.247 -2.287
H 2.765 3.630 -0.979
H 2.721 1.596 0.461
H -0.762 -1.090 -0.170
H -0.341 -2.075 2.461
H 0.850 -2.755 1.367
H -2.016 -5.041 1.201
H -0.817 -4.572 2.360
H -1.315 0.841 -0.740

## N#Cc1cccc(C(=O)NCC2CC2)c1, C12H12N2O

Rotational constants (GHz): 0.999, 0.295, 0.235

27
C12H12N2O
N -3.897 -3.352 0.967
C -3.586 -2.238 0.899
C -3.194 -0.861 0.807
C -4.164 0.141 0.808
C -3.771 1.471 0.736
C -2.424 1.798 0.658
C -1.454 0.797 0.637
C -0.020 1.229 0.547
O 0.324 2.352 0.875
N 0.857 0.301 0.092
C 2.256 0.637 -0.111
C 3.043 -0.609 -0.382
C 2.993 -1.206 -1.763
C 4.244 -0.529 -1.274
C -1.840 -0.536 0.720
H -5.209 -0.126 0.873
H -4.517 2.252 0.744
H -2.097 2.827 0.616
H 0.508 -0.516 -0.377
H 2.361 1.334 -0.947
H 2.610 1.151 0.780
H 3.099 -1.307 0.442
H 2.407 -0.684 -2.508
H 3.001 -2.280 -1.858
H 5.093 -1.149 -1.034
H 4.486 0.435 -1.696
H -1.108 -1.331 0.752

## N#Cc1cccc(C(=O)NCC=O)c1, C10H8N2O2

Rotational constants (GHz): 1.059, 0.398, 0.296

22
C10H8N2O2
N 2.757 3.779 0.753
C 2.540 2.664 0.528
C 2.268 1.282 0.253
C 3.314 0.359 0.228
C 3.042 -0.973 -0.058
C 1.740 -1.381 -0.313
C 0.692 -0.462 -0.272
C -0.685 -0.981 -0.554
O -0.863 -2.046 -1.123
N -1.718 -0.204 -0.149
C -3.068 -0.661 -0.307
C -3.996 0.214 0.484
O -3.615 1.138 1.161
C 0.956 0.875 0.004
H 4.323 0.690 0.425
H 3.849 -1.690 -0.084
H 1.509 -2.409 -0.550
H -1.585 0.569 0.483
H -3.183 -1.696 0.028
H -3.382 -0.649 -1.355
H -5.065 -0.039 0.413
H 0.171 1.618 0.005

## N#Cc1cccc(C(=O)NCN)c1, C9H9N3O

Rotational constants (GHz): 1.596, 0.422, 0.345

22
C9H9N3O
N 2.118 2.358 3.728
C 2.047 1.782 2.726
C 1.947 1.064 1.488
C 3.100 0.604 0.852
C 2.990 -0.078 -0.353
C 1.741 -0.302 -0.917
C 0.586 0.142 -0.275
C -0.726 -0.136 -0.946
O -0.783 -0.391 -2.139
N -1.834 -0.087 -0.167
C -3.140 -0.402 -0.746
N -3.346 -1.767 -1.153
C 0.690 0.835 0.927
H 4.066 0.788 1.300
H 3.880 -0.431 -0.852
H 1.635 -0.818 -1.860
H -1.731 -0.081 0.831
H -3.265 0.233 -1.618
H -3.887 -0.127 -0.006
H -3.231 -2.405 -0.379
H -2.674 -2.011 -1.869
H -0.183 1.231 1.426

## N#Cc1cccc(C(=O)NCO)c1, C9H8N2O2

Rotational constants (GHz): 1.626, 0.422, 0.346

21
C9H8N2O2
N 0.548 -0.789 4.663
C 0.814 -0.693 3.540
C 1.135 -0.578 2.147
C 2.387 -0.984 1.684
C 2.694 -0.855 0.336
C 1.759 -0.330 -0.545
C 0.501 0.060 -0.088
C -0.461 0.609 -1.092
O -0.079 1.060 -2.161
N -1.780 0.588 -0.757
C -2.735 1.011 -1.761
O -2.754 0.179 -2.888
C 0.190 -0.055 1.263
H 3.107 -1.389 2.381
H 3.664 -1.164 -0.025
H 1.981 -0.212 -1.596
H -2.082 -0.070 -0.060
H -3.726 0.976 -1.320
H -2.488 2.035 -2.035
H -1.913 0.319 -3.336
H -0.762 0.281 1.650

## N#Cc1cccc(C(=O)NCS)c1, C9H8N2OS

Rotational constants (GHz): 1.564, 0.320, 0.283

21
C9H8N2OS
N 4.442 1.044 -2.135
C 3.583 0.901 -1.372
C 2.524 0.726 -0.419
C 2.802 0.813 0.947
C 1.776 0.649 1.865
C 0.481 0.389 1.427
C 0.205 0.295 0.064
C -1.165 0.033 -0.475
O -1.473 0.336 -1.615
N -2.053 -0.545 0.385
C -3.345 -0.938 -0.115
S -3.345 -2.438 -1.143
C 1.228 0.475 -0.863
H 3.811 1.014 1.275
H 1.981 0.732 2.922
H -0.314 0.295 2.153
H -1.677 -1.069 1.157
H -3.753 -0.116 -0.692
H -4.001 -1.149 0.725
H -2.707 -1.869 -2.172
H 0.999 0.421 -1.917